Enthalpies of isomers, computed (gas phase, 298.15 K):

C5H12N2O2 (±0.19 kcal/mol)

isomer: relative enthalpy (kcal/mol)
OC[C@@H]1CN[C@@H](NO)C1: 1.7
OC[C@@H]1CN[C@H](NO)C1: 0.0

C10H10FNO (±0.6 kcal/mol)

CN(C)c1ccc2cc(F)oc2c1: 23.1
CN(C)c1cc2ccc(F)cc2o1: 16.2
C=CCC(=O)Nc1cccc(F)c1: 6.0
C=Cc1cccc(NC(=O)CF)c1: 5.4
NC(=O)c1cccc(/C=C/CF)c1: 0.6
NC(=O)/C=C/c1cccc(CF)c1: 0.0

C11H9FN6O3 (±0.9 kcal/mol)

CC(=O)c1[nH]c(/N=C/c2cnc(C)nc2[N+](=O)[O-])nc1F: 84.3
COC(=O)c1cnc(NC(=O)Nc2ncc(F)cn2)cn1: 0.0

C8H9BO5 (±0.2 kcal/mol)

O=C(/C=C(/O)c1ccco1)CB(O)O: 15.0
O=C(/C=C(\O)c1ccco1)CB(O)O: 0.0

C5H8N2O3 (±0.2 kcal/mol)

COC(=O)[C@@H]1N[C@@H]1C(N)=O: 4.0
COC(=O)[C@@H]1N[C@H]1C(N)=O: 0.0

C15H27N (±0.7 kcal/mol)

CC(C)N1CC[C@@H](CCCC2CC2)[C@H]2C[C@H]21: 54.2
C=CC[C@@H](C)[C@]12CCC[C@@]1(N)CC[C@H](C)C2: 15.7
CN(C1CCCC1)[C@@H]1CCC[C@@H]2CCC[C@H]21: 12.4
C1CC[C@@H]2CC[C@H]3CNCC[C@@H]3CC[C@H]2C1: 6.1
C1CCC(C[C@@H]2CN[C@@H]3CCCC[C@H]23)CC1: 0.0